Conformers, calculated (isolated molecules, atoms numbered as in the SMILES, hydrogens last, from a machine-learned potential, ±0.1 kcal/mol):

**O=C(O)CCC(=S)C(F)F**

conformer: shape, ΔE (kcal/mol)
1: O1-C2-O3-H11 1°; O1-C2-C4-C5 2°; C2-C4-C5-C6 -65°; C4-C5-C6-S7 -49°; C5-C6-C8-F9 172°, 0.00
2: O1-C2-O3-H11 0°; O1-C2-C4-C5 -4°; C2-C4-C5-C6 177°; C4-C5-C6-S7 -82°; C5-C6-C8-F9 64°, 0.27
3: O1-C2-O3-H11 0°; O1-C2-C4-C5 -1°; C2-C4-C5-C6 -178°; C4-C5-C6-S7 119°; C5-C6-C8-F9 -37°, 0.75
4: O1-C2-O3-H11 0°; O1-C2-C4-C5 7°; C2-C4-C5-C6 63°; C4-C5-C6-S7 -136°; C5-C6-C8-F9 43°, 0.84
5: O1-C2-O3-H11 0°; O1-C2-C4-C5 -134°; C2-C4-C5-C6 -180°; C4-C5-C6-S7 79°; C5-C6-C8-F9 -63°, 1.62

**O=C(O)CCC(=S)Oc1ccccc1**

1: O1-C2-O3-H15 0°; O1-C2-C4-C5 9°; C2-C4-C5-C6 65°; C4-C5-C6-S7 28°; C5-C6-O8-C9 178°, 0.00
2: O1-C2-O3-H15 0°; O1-C2-C4-C5 4°; C2-C4-C5-C6 -59°; C4-C5-C6-S7 154°; C5-C6-O8-C9 175°, 1.10
3: O1-C2-O3-H15 -2°; O1-C2-C4-C5 101°; C2-C4-C5-C6 -57°; C4-C5-C6-S7 116°; C5-C6-O8-C9 171°, 1.36
4: O1-C2-O3-H15 0°; O1-C2-C4-C5 -3°; C2-C4-C5-C6 177°; C4-C5-C6-S7 100°; C5-C6-O8-C9 179°, 1.47
5: O1-C2-O3-H15 0°; O1-C2-C4-C5 132°; C2-C4-C5-C6 -179°; C4-C5-C6-S7 109°; C5-C6-O8-C9 177°, 2.66

**O=C(O)CCC(=S)c1ccc(C(F)(F)F)cc1**

1: O1-C2-O3-H18 0°; O1-C2-C4-C5 -8°; C2-C4-C5-C6 -68°; C4-C5-C6-S7 -40°; C5-C6-C8-C9 136°, 0.00
2: O1-C2-O3-H18 1°; O1-C2-C4-C5 20°; C2-C4-C5-C6 -167°; C4-C5-C6-S7 -108°; C5-C6-C8-C9 18°, 1.20
3: O1-C2-O3-H18 0°; O1-C2-C4-C5 -9°; C2-C4-C5-C6 174°; C4-C5-C6-S7 110°; C5-C6-C8-C9 162°, 1.25
4: O1-C2-O3-H18 0°; O1-C2-C4-C5 44°; C2-C4-C5-C6 84°; C4-C5-C6-S7 102°; C5-C6-C8-C9 149°, 1.95
5: O1-C2-O3-H18 -2°; O1-C2-C4-C5 99°; C2-C4-C5-C6 -59°; C4-C5-C6-S7 114°; C5-C6-C8-C9 147°, 2.37

**O=C(O)CCC(F)=S**

1: O1-C2-O3-H9 0°; O1-C2-C4-C5 5°; C2-C4-C5-C6 -177°; C4-C5-C6-F7 65°, 0.00
2: O1-C2-O3-H9 0°; O1-C2-C4-C5 4°; C2-C4-C5-C6 62°; C4-C5-C6-F7 35°, 0.63
3: O1-C2-O3-H9 2°; O1-C2-C4-C5 -116°; C2-C4-C5-C6 65°; C4-C5-C6-F7 69°, 1.53
4: O1-C2-O3-H9 -2°; O1-C2-C4-C5 132°; C2-C4-C5-C6 -70°; C4-C5-C6-F7 61°, 1.71

**O=C(O)CCC(O)=S**

1: O1-C2-O3-H9 0°; O1-C2-C4-C5 5°; C2-C4-C5-C6 -178°; C4-C5-C6-O7 69°; C5-C6-O7-H14 -179°, 0.00
2: O1-C2-O3-H9 0°; O1-C2-C4-C5 2°; C2-C4-C5-C6 63°; C4-C5-C6-O7 29°; C5-C6-O7-H14 179°, 0.30
3: O1-C2-O3-H9 0°; O1-C2-C4-C5 -28°; C2-C4-C5-C6 -79°; C4-C5-C6-O7 34°; C5-C6-O7-H14 178°, 0.67
4: O1-C2-O3-H9 2°; O1-C2-C4-C5 9°; C2-C4-C5-C6 -77°; C4-C5-C6-O7 72°; C5-C6-O7-H14 -6°; hydrogen bond O7-H···O1 1.80 Å, 0.88
5: O1-C2-O3-H9 2°; O1-C2-C4-C5 -112°; C2-C4-C5-C6 62°; C4-C5-C6-O7 69°; C5-C6-O7-H14 -177°, 1.18

**O=C(O)CCC([SiH3])=S**

1: O1-C2-O3-H9 0°; O1-C2-C4-C5 -2°; C2-C4-C5-C6 63°; C4-C5-C6-Si7 -109°, 0.00
2: O1-C2-O3-H9 0°; O1-C2-C4-C5 -7°; C2-C4-C5-C6 175°; C4-C5-C6-Si7 -69°, 1.63
3: O1-C2-O3-H9 1°; O1-C2-C4-C5 11°; C2-C4-C5-C6 -175°; C4-C5-C6-Si7 76°, 1.66
4: O1-C2-O3-H9 0°; O1-C2-C4-C5 -140°; C2-C4-C5-C6 64°; C4-C5-C6-Si7 -91°, 2.61
5: O1-C2-O3-H9 -1°; O1-C2-C4-C5 108°; C2-C4-C5-C6 177°; C4-C5-C6-Si7 -75°, 2.73